Conformers of COc1ccc(CCl)s1, computed (gas phase, atoms numbered as in the SMILES, hydrogens last, ±0.4 kJ/mol)

conformer: shape | ΔE (kJ/mol)
- 1: C1-O2-C3-C4 1°; C5-C6-C7-Cl8 -104° | 0.00
- 2: C1-O2-C3-C4 177°; C5-C6-C7-Cl8 104° | 2.81